Geometry and vibrations, computed (gas phase, Å, at the energy minimum):

**C=CCNS(=O)(=O)CC(C)C, C7H15NO2S**

Harmonic vibrations (cm^-1): 31, 36, 53, 98, 102, 159, 175, 230, 254, 280, 298, 312, 344, 388, 412, 423, 449, 504, 584, 603, 671, 782, 841, 876, 889, 940, 941, 956, 979, 982, 1005, 1024, 1094, 1110, 1150, 1165, 1182, 1204, 1241, 1261, 1288, 1317, 1355, 1369, 1377, 1393, 1410, 1429, 1440, 1450, 1466, 1494, 1501, 1511, 1513, 1517, 1698, 3029, 3034, 3046, 3052, 3058, 3092, 3102, 3108, 3116, 3118, 3137, 3147, 3168, 3242, 3558
Zero-point energy: 139.5 kcal/mol
Entropy at 298.15 K (vibrations below 60 cm^-1 counted as 60): 478.8 J/(mol K)
Rotational constants (GHz): 1.980, 0.468, 0.421

26
C7H15NO2S
H -0.3612 -0.4294 3.0543
O -1.7611 0.2851 0.8090
C 0.0748 0.2513 -1.0143
C -0.7371 1.1498 -1.9450
C 1.6272 -1.5478 4.3258
H -2.3169 -0.2819 -2.3978
H -0.3245 2.7249 -3.3663
C 1.6777 -1.0783 3.0813
H 2.4979 -1.9723 4.8033
O -1.4882 -1.8036 -0.5122
H 0.6616 -0.4856 -1.5633
H 2.5990 -1.1293 2.5133
C 0.2253 2.0570 -2.7044
H -1.3840 1.7685 -1.3200
N 0.2088 -1.2469 1.1726
H 0.7262 0.5452 2.0755
H -0.9744 -0.2907 -3.5382
H 0.9065 1.4650 -3.3184
C 0.4998 -0.4756 2.3863
H -2.1459 1.0284 -3.5707
H 0.7497 0.8487 -0.3988
H 0.8221 2.6662 -2.0256
C -1.5997 0.3513 -2.9148
S -0.9232 -0.6598 0.1343
H 0.7109 -1.5107 4.9001
H 0.0287 -2.2293 1.3340

**C=CCNS(=O)(=O)CC=O, C5H9NO3S**

Harmonic vibrations (cm^-1): 35, 58, 74, 89, 116, 184, 197, 263, 329, 362, 391, 477, 510, 525, 540, 597, 664, 730, 874, 905, 943, 956, 978, 1008, 1023, 1034, 1101, 1168, 1176, 1196, 1250, 1275, 1317, 1366, 1400, 1418, 1450, 1459, 1468, 1510, 1698, 1765, 2999, 3030, 3083, 3106, 3148, 3156, 3175, 3244, 3566
Zero-point energy: 92.0 kcal/mol
Entropy at 298.15 K (vibrations below 60 cm^-1 counted as 60): 442.2 J/(mol K)
Rotational constants (GHz): 1.587, 0.841, 0.637

19
C5H9NO3S
C 1.3441 0.3550 2.0459
H -0.6384 -0.3948 1.7619
N -0.1449 0.8821 0.2201
H -0.7738 -0.0446 -3.5437
H 0.5783 -1.0676 0.6554
O -1.6427 1.9136 -1.4165
H 0.5893 1.1881 -0.4047
O 0.6798 -0.8060 -2.3793
H -2.5362 -0.7445 -1.9770
H -1.3278 -1.5146 -0.9019
C 0.2474 -0.1627 1.1717
C 2.5563 -0.1929 2.0895
C -0.4689 -0.4985 -2.5906
H 2.8029 -1.0533 1.4814
H 3.3283 0.2000 2.7341
H 1.1073 1.2246 2.6462
C -1.5407 -0.6633 -1.5447
S -1.5838 0.8051 -0.5208
O -2.5765 0.5742 0.4731

**C=CCNS(=O)(=O)CS(C)(=O)=O, C5H11NO4S2**

Harmonic vibrations (cm^-1): 30, 54, 57, 129, 146, 161, 191, 201, 213, 248, 283, 292, 344, 355, 427, 469, 494, 516, 560, 577, 581, 694, 710, 775, 784, 869, 896, 941, 951, 986, 992, 1016, 1041, 1053, 1114, 1156, 1174, 1204, 1239, 1272, 1324, 1356, 1376, 1398, 1408, 1415, 1454, 1457, 1470, 1480, 1502, 1700, 3004, 3064, 3078, 3096, 3149, 3159, 3169, 3171, 3189, 3254, 3523
Zero-point energy: 110.6 kcal/mol
Entropy at 298.15 K (vibrations below 60 cm^-1 counted as 60): 483.1 J/(mol K)
Rotational constants (GHz): 1.161, 0.498, 0.423

23
C5H11NO4S2
H -2.0006 -1.1496 -1.5962
O -1.5787 1.5296 -0.5565
N 0.7432 0.8274 -0.2095
H -0.3687 -1.6964 -1.1543
H 1.8763 -0.9597 -0.2708
H -3.5333 -0.8708 1.9862
C -1.1706 -1.0007 -0.9076
C 3.2140 1.8515 0.6946
H 4.0756 0.1085 -0.0813
O -1.8835 -2.8525 0.7422
C -3.2378 -0.6423 0.9644
H -3.9483 -1.0671 0.2612
H 2.0286 0.1125 -1.6643
C 1.9486 0.0895 -0.5778
H 4.1422 2.2155 1.1084
H 2.3319 2.4617 0.8230
H 0.5035 0.7640 0.7746
O -0.7388 -0.8521 1.6612
S -0.5820 0.6783 -1.1180
S -1.6833 -1.4361 0.7493
O -0.1997 0.7679 -2.4864
C 3.1728 0.6949 0.0391
H -3.1114 0.4259 0.8187

**C=CCNS(=O)(=O)C[N+](=O)[O-], C4H8N2O4S**

Harmonic vibrations (cm^-1): 38, 45, 72, 98, 142, 168, 222, 253, 307, 366, 396, 416, 471, 489, 533, 581, 631, 668, 743, 799, 863, 932, 944, 952, 962, 980, 1024, 1103, 1162, 1184, 1218, 1282, 1297, 1325, 1371, 1402, 1414, 1441, 1461, 1479, 1493, 1619, 1692, 3069, 3107, 3132, 3144, 3160, 3196, 3239, 3575
Zero-point energy: 88.1 kcal/mol
Entropy at 298.15 K (vibrations below 60 cm^-1 counted as 60): 446.3 J/(mol K)
Rotational constants (GHz): 1.262, 0.865, 0.650

19
C4H8N2O4S
C 1.5626 -0.7897 0.4613
C -1.3074 0.9717 0.4990
O -3.2186 0.3419 1.6418
H 1.7573 0.1615 -1.4476
H 2.4876 0.0249 2.1705
N -0.1246 -0.7007 -1.3726
C 2.2964 0.1127 1.1108
S -0.9968 0.6480 -1.2424
H -0.6650 -1.5204 -1.1322
C 1.2981 -0.7231 -1.0132
H 1.7171 -1.5960 -1.5131
O -0.1695 1.7382 -1.6360
H -1.7992 1.9358 0.5658
H -0.3655 0.9450 1.0401
N -2.2081 -0.0509 1.0936
O -1.8527 -1.2196 1.0021
H 1.1264 -1.6248 0.9984
H 2.7318 0.9570 0.5921
O -2.2696 0.3886 -1.8187

**C=CCS(=O)(=O)NCC(C)=O, C6H11NO3S**

Harmonic vibrations (cm^-1): 40, 72, 80, 96, 110, 122, 197, 230, 238, 297, 342, 374, 402, 453, 478, 494, 535, 581, 607, 662, 789, 826, 830, 886, 926, 956, 959, 991, 1031, 1092, 1114, 1157, 1190, 1213, 1228, 1260, 1278, 1324, 1364, 1398, 1405, 1440, 1465, 1467, 1471, 1486, 1490, 1690, 1780, 3034, 3044, 3056, 3107, 3115, 3125, 3145, 3165, 3178, 3239, 3548
Zero-point energy: 109.6 kcal/mol
Entropy at 298.15 K (vibrations below 60 cm^-1 counted as 60): 462.9 J/(mol K)
Rotational constants (GHz): 1.468, 0.755, 0.627

22
C6H11NO3S
S -2.0096 -0.6514 0.8916
N -1.2443 -1.4004 -0.3391
H -1.7850 1.4215 -0.1996
H 0.5796 -1.3723 0.6708
H 1.6442 2.3166 0.9487
C 0.1960 -1.5354 -0.3360
O -3.4008 -0.7526 0.6012
C 0.6668 2.0756 0.5554
C -1.6032 1.0886 0.8213
O 0.2104 0.0746 -2.0845
H 2.7707 -1.5801 -1.2913
H 2.6888 -0.0932 -0.3571
H 0.4322 2.4110 -0.4461
O -1.4468 -1.1641 2.1002
C 0.8683 -0.5939 -1.3182
C 2.3684 -0.5673 -1.2861
H 2.7505 -0.0061 -2.1328
H 0.0315 1.0683 2.2866
C -0.2188 1.4004 1.2869
H -2.3491 1.5406 1.4777
H -1.6239 -1.1243 -1.2366
H 0.4743 -2.5560 -0.6129

**C=CCS(=O)(=O)NCN, C4H10N2O2S**

Harmonic vibrations (cm^-1): 60, 79, 85, 125, 194, 239, 270, 323, 377, 396, 432, 455, 494, 542, 584, 643, 768, 824, 876, 902, 951, 958, 964, 1023, 1032, 1106, 1132, 1178, 1228, 1229, 1279, 1323, 1380, 1397, 1405, 1441, 1452, 1468, 1496, 1671, 1692, 3064, 3090, 3135, 3149, 3152, 3181, 3244, 3518, 3582, 3609
Zero-point energy: 97.5 kcal/mol
Entropy at 298.15 K (vibrations below 60 cm^-1 counted as 60): 418.0 J/(mol K)
Rotational constants (GHz): 1.750, 1.232, 0.892

19
C4H10N2O2S
H -1.8273 2.2619 0.4144
H 1.6249 -1.5475 0.8093
H -1.1844 -2.1022 -0.3722
H 1.2863 1.6968 0.6272
H 0.3036 2.0006 -1.5580
O 0.7786 0.3620 2.6048
C 0.5396 -1.5622 0.8829
H 0.2427 -2.2058 1.7123
S 0.0472 0.0634 1.4142
O -1.3852 0.0914 1.3941
C -0.1111 -1.9646 -0.3986
H -0.7594 3.4392 0.0135
N 0.6106 1.0518 0.2435
H 1.6387 -1.9978 -1.5702
H 0.0687 -2.4345 -2.4430
C 0.5669 -2.1399 -1.5313
N -1.2396 2.6183 -0.3270
C -0.3191 1.6041 -0.7592
H -0.8816 0.7649 -1.1568